## Computed proton affinities of O=C(Nc1nnn[nH]1)c1cn[nH]n1 (gas phase, 298.15 K, ±0.6 kcal/mol)

ion formed                      atom  proton affinity (kcal/mol)
O=C(Nc1n[nH+]n[nH]1)c1cn[nH]n1  N     210.9
O=C(Nc1[nH]nn[nH+]1)c1cn[nH]n1  N     210.5
O=C(Nc1nn[nH+][nH]1)c1cn[nH]n1  N     199.4
[OH+]=C(Nc1nnn[nH]1)c1cn[nH]n1  O     188.8
O=C(Nc1nnn[nH]1)c1c[nH+][nH]n1  N     184.4